## Computed bonds broken and formed (gas phase, 298.15 K, bond dissociation enthalpies in kJ/mol, ±2 kJ/mol)

CC(CO)c1ccc(N)cc1 + OO -> CC(c1ccc(N)cc1)C(O)O + O: ΔH -306 kJ/mol
  broken: C-H in CC(CO)c1ccc(N)cc1 397, O-O in OO 210
  formed: C-O in CC(c1ccc(N)cc1)C(O)O 417, H-O in O 496